Enthalpies of homolysis (computed, isolated molecules, 298.15 K, some bonds left out, ±0.5 kcal/mol)

CC(=O)NC=CCC#N:

bond	radicals formed	enthalpy of homolysis (kcal/mol)
C-H	CC(=O)NC=C[CH]C#N + hydrogen atom ([H])	76.3
C-N	acetyl radical (C[C]=O) + N#CCC=C[NH]	82.0
C-C	methyl radical ([CH3]) + N#CCC=CN[C]=O	89.8
C-C	[CH]=CNC(C)=O + [CH2]C#N	95.1
N-H	CC(=O)[N]C=CCC#N + hydrogen atom ([H])	96.5
C-H	[CH2]C(=O)NC=CCC#N + hydrogen atom ([H])	97.9
C-C	[CH2]C=CNC(C)=O + [C]#N	103.4
C-N	CC([NH])=O + [CH]=CCC#N	111.2
C-H	CC(=O)NC=[C]CC#N + hydrogen atom ([H])	112.1

CS(=O)(=O)Cc1cccs1:

bond	radicals formed	enthalpy of homolysis (kcal/mol)
C-S	C[S](=O)=O + [CH2]c1cccs1	57.4
C-S	methyl radical ([CH3]) + O=[S](=O)Cc1cccs1	72.4
C-H	CS(=O)(=O)[CH]c1cccs1 + hydrogen atom ([H])	87.6
C-H	[CH2]S(=O)(=O)Cc1cccs1 + hydrogen atom ([H])	104.7
C-C	[CH2]S(C)(=O)=O + [c]1cccs1	111.0
C-H	CS(=O)(=O)Cc1c[c]cs1 + hydrogen atom ([H])	115.7
C-H	CS(=O)(=O)Cc1[c]ccs1 + hydrogen atom ([H])	115.9
C-H	CS(=O)(=O)Cc1cc[c]s1 + hydrogen atom ([H])	118.0